Reaction enthalpies from bond strengths, computed (isolated molecules, 298.15 K, bond dissociation enthalpies in kJ/mol, ±1.8 kJ/mol)

O=CC#[N+][O-] + BrBr (bromine) → [O-][N+]#CBr + O=CBr
Broken: C-C in O=CC#[N+][O-] 353, Br-Br in BrBr (bromine) 192
Formed: C-Br in [O-][N+]#CBr 261, C-Br in O=CBr 283
ΔH = 545 - 544 = 1 kJ/mol

CCC1CC1 (ethylcyclopropane) + OO (hydrogen peroxide) → O (water) + CC(O)C1CC1
Broken: H-C in CCC1CC1 (ethylcyclopropane) 406, O-O in OO (hydrogen peroxide) 210
Formed: H-O in O (water) 496, C-O in CC(O)C1CC1 396
ΔH = 616 - 892 = -276 kJ/mol